Conformers of OCCNC(=S)NF (computed, isolated molecules, atoms numbered as in the SMILES, hydrogens last, machine-learned potential, ±0.004 eV)

| conformer | shape | ΔE (eV) |
| --- | --- | --- |
| 1 | H9-O1-C2-C3 -167°; O1-C2-C3-N4 63°; C2-C3-N4-C5 90°; C3-N4-C5-S6 5°; N4-C5-N7-F8 -25° | 0.000 |
| 2 | H9-O1-C2-C3 -174°; O1-C2-C3-N4 58°; C2-C3-N4-C5 140°; C3-N4-C5-S6 0°; N4-C5-N7-F8 -25° | 0.008 |
| 3 | H9-O1-C2-C3 -84°; O1-C2-C3-N4 61°; C2-C3-N4-C5 84°; C3-N4-C5-S6 0°; N4-C5-N7-F8 -26° | 0.020 |
| 4 | H9-O1-C2-C3 -71°; O1-C2-C3-N4 -53°; C2-C3-N4-C5 -165°; C3-N4-C5-S6 3°; N4-C5-N7-F8 27° | 0.027 |
| 5 | H9-O1-C2-C3 77°; O1-C2-C3-N4 -179°; C2-C3-N4-C5 85°; C3-N4-C5-S6 1°; N4-C5-N7-F8 -26° | 0.059 |